Heats of reaction (calculated, isolated molecules, 298.15 K, ±4 kJ/mol):

reaction,type,reaction enthalpy (kJ/mol),ΔG (kJ/mol),log10 K
CN(C)c1cccc(NC(=O)CCl)c1 + ClCl (chlorine) -> CN(C)c1cc(NC(=O)CCl)ccc1Cl + Cl (hydrogen chloride),chlorination of the aromatic ring,-112.3,-107.2,18.8